Computed effects of one substituent (isolated molecules, 298.15 K, machine-learned potential, ±0.5 kcal/mol):

**Bond dissociation enthalpy**

| substituent | molecule | product | bond dissociation enthalpy (kcal/mol) |
| --- | --- | --- | --- |
| dimethylamino | CN(C)COCC1CO1 | CN(C)[CH]OCC1CO1 + [H] | 94.1 |
| bromo | BrCOCC1CO1 | Br[CH]OCC1CO1 + [H] | 97.8 |
| 4-cyanophenyl | N#Cc1ccc(COCC2CO2)cc1 | N#Cc1ccc([CH]OCC2CO2)cc1 + [H] | 83.6 |
| acetamido | CC(=O)NCOCC1CO1 | CC(=O)N[CH]OCC1CO1 + [H] | 96.0 |
| amino | NCOCC1CO1 | N[CH]OCC1CO1 + [H] | 96.3 |

**Deprotonation enthalpy**

| substituent | molecule | product | deprotonation enthalpy (kcal/mol) |
| --- | --- | --- | --- |
| methoxy | CON1CC(NC(C)=O)CC1=O | CON1CC(NC(C)=O)[CH-]C1=O | 355.4 |
| methylthio | CSN1CC(NC(C)=O)CC1=O | CSN1CC(NC(C)=O)[CH-]C1=O | 356.3 |
| carbamoyl | CC(=O)NC1CC(=O)N(C(N)=O)C1 | CC(=O)NC1[CH-]C(=O)N(C(N)=O)C1 | 348.3 |
| nitro | CC(=O)NC1CC(=O)N([N+](=O)[O-])C1 | CC(=O)NC1[CH-]C(=O)N([N+](=O)[O-])C1 | 341.2 |
| hydroxy | CC(=O)NC1CC(=O)N(O)C1 | CC(=O)NC1[CH-]C(=O)N(O)C1 | 352.2 |

| substituent | molecule | product | deprotonation enthalpy (kcal/mol) |
| --- | --- | --- | --- |
| 4-aminophenyl | C=CC(OC(=O)Cc1ccc(N)cc1)C(N)=O | C=CC(OC(=O)[CH-]c1ccc(N)cc1)C(N)=O | 346.7 |
| methylsulfonyl | C=CC(OC(=O)CS(C)(=O)=O)C(N)=O | C=CC(OC(=O)[CH-]S(C)(=O)=O)C(N)=O | 330.5 |
| allyl | C=CCCC(=O)OC(C=C)C(N)=O | C=CC[CH-]C(=O)OC(C=C)C(N)=O | 354.4 |
| cyclopropyl | C=CC(OC(=O)CC1CC1)C(N)=O | C=CC(OC(=O)[CH-]C1CC1)C(N)=O | 354.6 |
| mercapto | C=CC(OC(=O)CS)C(N)=O | C=CC(OC(=O)[CH-]S)C(N)=O | 347.2 |